Bonds broken and formed, calculated (gas phase, 298.15 K, bond dissociation enthalpies in kJ/mol, ±2 kJ/mol)

CC(=O)C1CC(F)OC1=O + N -> NC1CC(F)OC1=O + CC=O
Broken: C-C in CC(=O)C1CC(F)OC1=O 329, N-H in N 449
Formed: C-N in NC1CC(F)OC1=O 342, C-H in CC=O 373
ΔH = 778 - 715 = 63 kJ/mol

CCc1cc(OC(C)=O)nc(N)n1 + O -> CCO + CC(=O)Oc1ccnc(N)n1
Broken: C-C in CCc1cc(OC(C)=O)nc(N)n1 419, O-H in O 496
Formed: C-O in CCO 393, C-H in CC(=O)Oc1ccnc(N)n1 449
ΔH = 915 - 842 = 73 kJ/mol